Distorted molecules, calculated positions (Å) and forces (eV/Å, ±0.009). Atoms in the order of the SMILES, hydrogens last

C=C[C@@H](O/C=C\c1ccc(Cl)cc1)[N+](=O)[O-]

Energy above the relaxed shape: 0.411 eV

atom x y z Fx Fy Fz
C1 -2.688 3.309 1.500 -1.252 0.359 0.060
C2 -2.025 2.466 0.745 0.737 -1.305 -1.496
C3 -0.558 2.199 0.889 -0.509 1.938 0.148
O4 -0.285 0.897 0.837 0.235 -1.474 -0.255
C5 0.976 0.545 1.258 -0.053 -0.064 0.220
C6 1.552 -0.586 0.842 1.878 0.745 1.999
C7 1.114 -1.581 -0.064 -0.754 -1.359 -2.030
C8 0.219 -1.332 -1.125 -0.298 2.612 0.635
C9 -0.194 -2.276 -2.014 -0.392 -0.187 -0.850
C10 0.294 -3.565 -1.916 -0.380 -0.329 -0.376
Cl11 -0.177 -4.758 -3.073 -0.077 -0.045 -0.025
C12 1.153 -3.889 -0.913 1.370 0.516 1.118
C13 1.611 -2.880 -0.034 -0.622 -0.655 0.180
N14 0.196 2.962 -0.281 -1.514 -0.335 3.164
O15 0.522 4.087 -0.012 0.569 1.206 -0.153
O16 0.297 2.367 -1.290 0.611 -1.135 -2.783
H17 -2.230 3.853 2.299 0.209 0.218 0.279
H18 -3.755 3.461 1.319 0.444 0.023 0.181
H19 -2.481 1.893 -0.082 0.069 0.448 0.576
H20 -0.182 2.678 1.778 0.352 0.309 0.336
H21 1.413 1.187 2.040 -0.210 -0.296 -0.547
H22 2.517 -0.790 1.374 -0.935 0.145 -0.576
H23 -0.128 -0.277 -1.244 0.188 -1.132 0.031
H24 -0.865 -2.035 -2.828 0.030 0.108 0.096
H25 1.576 -4.873 -0.811 -0.100 -0.205 -0.083
H26 2.262 -3.168 0.769 0.407 -0.105 0.155

C#Cc1cccc(C(F)F)c1

Energy above the relaxed shape: 1.294 eV

atom x y z Fx Fy Fz
C1 1.487 0.602 3.535 -3.379 -1.226 -5.712
C2 0.853 0.390 2.472 1.348 0.457 2.360
C3 0.059 0.160 1.234 3.476 0.487 2.378
C4 -1.261 0.102 1.304 -4.267 -0.299 -2.644
C5 -1.978 -0.087 -0.023 1.483 -0.452 3.843
C6 -1.278 -0.336 -1.172 -0.711 1.788 2.623
C7 0.088 -0.115 -1.094 -0.326 -2.184 -6.003
C8 0.838 -0.422 -2.429 1.036 2.191 0.865
F9 0.137 -0.016 -3.499 -0.569 -0.073 -0.087
F10 2.040 0.277 -2.508 -0.562 -0.055 0.485
C11 0.742 0.032 0.011 3.323 0.873 3.211
H12 1.968 0.867 4.382 1.218 0.526 2.049
H13 -1.868 0.209 2.229 0.746 -0.076 -0.857
H14 -3.022 -0.173 0.132 -0.931 0.020 -0.636
H15 -1.816 -0.348 -2.047 -0.765 -0.550 -2.096
H16 1.160 -1.415 -2.581 -0.259 -1.406 0.077
H17 1.847 0.104 -0.010 -0.860 -0.022 0.145

O=C([SiH3])CCC(=O)Cl

Energy above the relaxed shape: 4.994 eV

atom x y z Fx Fy Fz
O1 0.577 -0.313 -1.676 2.815 0.241 0.397
C2 -0.243 -0.059 -0.857 -6.845 0.315 -0.945
Si3 -2.078 -0.457 -1.681 2.963 -0.594 1.019
C4 -0.260 0.656 0.522 -0.492 2.514 -2.388
C5 1.168 0.787 0.682 2.255 -0.306 8.780
C6 1.620 -0.459 1.257 1.174 -9.369 -0.646
O7 1.122 -1.671 1.151 0.926 6.830 0.599
Cl8 3.408 -0.773 1.879 -1.323 1.509 -0.421
H9 -3.097 0.314 -1.173 -1.803 1.176 0.893
H10 -2.218 -1.855 -1.461 -0.455 -1.048 0.143
H11 -1.825 -0.195 -3.035 0.082 0.330 -1.497
H12 -0.591 1.785 0.511 -0.397 -2.345 -0.711
H13 -0.873 0.082 1.277 1.220 0.573 -0.811
H14 1.205 1.333 2.148 0.162 -0.953 -2.924
H15 2.059 1.335 0.474 -0.282 1.128 -1.485

N#CNC(=S)NCCO

Energy above the relaxed shape: 1.280 eV

atom x y z Fx Fy Fz
N1 -2.365 -1.423 1.959 1.037 0.275 -0.151
C2 -1.251 -1.109 2.162 -7.059 -2.246 -0.222
N3 -0.100 -0.764 2.447 7.050 2.174 1.301
C4 0.739 -0.214 1.449 2.770 0.404 2.733
S5 2.271 0.249 1.889 0.217 -0.004 0.231
N6 0.264 -0.082 0.284 -5.971 -2.230 -2.976
C7 0.799 0.313 -0.976 4.530 2.835 2.157
C8 -0.206 0.884 -1.902 2.582 -2.204 -1.836
O9 -1.027 -0.225 -2.186 -0.685 0.282 -0.043
H10 0.437 -0.777 3.352 -1.374 -0.253 -1.122
H11 -0.707 -0.537 0.174 1.693 0.925 -0.001
H12 1.444 -0.459 -1.415 -0.559 -0.058 -0.031
H13 1.595 1.131 -0.589 -1.516 -1.400 -1.397
H14 -0.689 1.696 -1.494 -1.317 1.742 0.874
H15 0.364 1.171 -2.833 -0.630 0.076 0.862
H16 -1.783 0.156 -2.614 -0.767 -0.315 -0.380